Calculated heats of reaction (isolated molecules, 298.15 K, ±3 kJ/mol)

| reaction | ΔH (kJ/mol) | Gibbs energy of reaction (kJ/mol) | log10 K |
| --- | --- | --- | --- |
| CN(C)C1CC(=O)N(Cl)C1 + ClCl → CN(C)C1CN(Cl)C(=O)C1Cl + Cl | -106 | -104 | 18.2 |
| CN(C)C1CC(=O)N(Cl)C1 + ClCl → CN(CCl)C1CC(=O)N(Cl)C1 + Cl | -140 | -138 | 24.1 |
| NCC(N)C(=O)OCC(F)(F)F + ClCl → NCC(N)(Cl)C(=O)OCC(F)(F)F + Cl | -132 | -125 | 21.9 |
| NCC(N)C(=O)OCC(F)(F)F + C → CC(=O)OCC(F)(F)F + NCCN | 20 | 8 | -1.5 |
| CC(=O)NCOCCF + ClCl → CC(=O)NC(Cl)OCCF + Cl | -127 | -125 | 21.9 |
| CC(=O)NCOCCF + C → CCF + COCNC(C)=O | 16 | 7 | -1.2 |
| CC(C)C1CCCC(Br)C1 + ClCl → CC(C)C1CC(Br)CCC1Cl + Cl | -133 | -130 | 22.7 |
| CC(C)C1CCCC(Br)C1 → CC(C)C1C=CCCC1 + Br | 77 | 31 | -5.3 |
| N#CN1CCC(Cc2ccccc2)CC1 + ClCl → N#CN1CCC(Cc2ccccc2Cl)CC1 + Cl | -126 | -122 | 21.4 |
| N#CN1CCC(Cc2ccccc2)CC1 + O → NC(=O)N1CCC(Cc2ccccc2)CC1 | -121 | -71 | 12.5 |
| O=C(O)CC(=O)O[SiH3] + C → CCC(=O)O + O=CO[SiH3] | 25 | 15 | -2.6 |
| O=C(O)CC(=O)O[SiH3] + CN → CNC(=O)CC(=O)O[SiH3] + O | -41 | -39 | 6.8 |
| COC(C)OC(C)=O + ClCl → CC(=O)OC(C)OCCl + Cl | -130 | -127 | 22.2 |
| COC(C)OC(C)=O + C → CC + COCOC(C)=O | 38 | 33 | -5.7 |
| C=CC(S)OC(C)=O + ClCl → C=CC(S)(Cl)OC(C)=O + Cl | -102 | -98 | 17.1 |
| C=CC(S)OC(C)=O + O → C=CC(O)S + CC(=O)O | 9 | 3 | -0.6 |
| C[Si](C)(C)CN=C=O + ClCl → C[Si](C)(CCl)CN=C=O + Cl | -104 | -102 | 17.9 |
| C[Si](C)(C)CN=C=O + ClCl → C[Si](C)(C)C(Cl)N=C=O + Cl | -123 | -119 | 20.9 |
| CN(C)C(CCl)C1(Cl)SCCCC1[N+](=O)[O-] + ClCl → CN(C)C(Cl)(CCl)C1(Cl)SCCCC1[N+](=O)[O-] + Cl | -89 | -80 | 14.0 |
| CN(C)C(CCl)C1(Cl)SCCCC1[N+](=O)[O-] + C → CC(N(C)C)C1(Cl)SCCCC1[N+](=O)[O-] + CCl | 11 | 5 | -0.8 |